**Computed conformers (isolated molecules, atoms numbered as in the SMILES, hydrogens last, machine-learned potential, ±0.1 kcal/mol)**

O=C(O)Cc1ccnc(B(O)O)n1

conformer,shape,ΔE (kcal/mol)
1,O1-C2-O3-H14 0°; O1-C2-C4-C5 -16°; C2-C4-C5-C6 58°; N8-C9-B10-O11 0°; C9-B10-O11-H19 0°,0.00
2,O1-C2-O3-H14 1°; O1-C2-C4-C5 -128°; C2-C4-C5-C6 -99°; N8-C9-B10-O11 180°; C9-B10-O11-H19 0°,0.85
3,O1-C2-O3-H14 0°; O1-C2-C4-C5 -61°; C2-C4-C5-C6 -85°; N8-C9-B10-O11 -1°; C9-B10-O11-H19 0°,1.82
4,O1-C2-O3-H14 0°; O1-C2-C4-C5 -70°; C2-C4-C5-C6 49°; N8-C9-B10-O11 -17°; C9-B10-O11-H19 179°,10.22

C[C@](CS(C)(=O)=O)(OC(=O)C1CCCCCC1)c1noc(N)n1

conformer,shape,ΔE (kcal/mol)
1,C1-C2-C3-S4 -67°; C2-C3-S4-C5 -74°; C1-C2-O8-C9 -172°; C2-O8-C9-O10 -8°; O8-C9-C11-C12 -87°,0.00
2,C1-C2-C3-S4 -159°; C2-C3-S4-C5 -70°; C1-C2-O8-C9 -158°; C2-O8-C9-O10 7°; O8-C9-C11-C12 -83°,0.18
3,C1-C2-C3-S4 -66°; C2-C3-S4-C5 -74°; C1-C2-O8-C9 -172°; C2-O8-C9-O10 -17°; O8-C9-C11-C12 51°,1.14
4,C1-C2-C3-S4 -70°; C2-C3-S4-C5 -81°; C1-C2-O8-C9 -65°; C2-O8-C9-O10 -4°; O8-C9-C11-C12 -75°,1.27
5,C1-C2-C3-S4 61°; C2-C3-S4-C5 69°; C1-C2-O8-C9 -73°; C2-O8-C9-O10 1°; O8-C9-C11-C12 -69°,1.51

CON1CC[C@H](C)CC1=O

conformer,shape,ΔE (kcal/mol)
1,C1-O2-N3-C4 129°,0.00
2,C1-O2-N3-C4 -128°,0.72
3,C1-O2-N3-C4 98°,1.78
4,C1-O2-N3-C4 -133°,3.66
5,C1-O2-N3-C4 130°,4.33